Conformers of CC(C)c1cocc1C#N, computed (isolated molecules, atoms numbered as in the SMILES, hydrogens last, machine-learned potential, ±0.004 eV):

| conformer | shape | energy above the lowest (eV) |
| --- | --- | --- |
| 1 | C1-C2-C4-C5 118° | 0.000 |
| 2 | C1-C2-C4-C5 62° | 0.053 |